Computed effects of one substituent (gas phase, 298.15 K, ±0.7 kcal/mol)

Bond dissociation enthalpy:

substituent     molecule                       product                                bond dissociation enthalpy (kcal/mol)
isopropenyl     C=C(C)CC(OC(C)=O)c1ccco1       [CH2]C(=C)C + CC(=O)O[CH]c1ccco1       64.5
4-methylphenyl  CC(=O)OC(Cc1ccc(C)cc1)c1ccco1  CC(=O)O[CH]c1ccco1 + [CH2]c1ccc(C)cc1  66.0
cyano           CC(=O)OC(CC#N)c1ccco1          CC(=O)O[CH]c1ccco1 + [CH2]C#N          69.7
formyl          CC(=O)OC(CC=O)c1ccco1          CC(=O)O[CH]c1ccco1 + [CH2]C=O          70.1
hydroxy         CC(=O)OC(CO)c1ccco1            CC(=O)O[CH]c1ccco1 + [CH2]O            74.8
chloro          CC(=O)OC(CCl)c1ccco1           CC(=O)O[CH]c1ccco1 + [CH2]Cl           74.9
H               CC(=O)OC(C)c1ccco1             CC(=O)O[CH]c1ccco1 + [CH3]             77.9

substituent  molecule                      product                               bond dissociation enthalpy (kcal/mol)
aminomethyl  NCc1ccc2cccc(-c3ccccc3)c2c1   NCc1ccc2c[c]cc(-c3ccccc3)c2c1 + [H]   112.7
ethyl        CCc1ccc2cccc(-c3ccccc3)c2c1   CCc1ccc2c[c]cc(-c3ccccc3)c2c1 + [H]   112.7
vinyl        C=Cc1ccc2cccc(-c3ccccc3)c2c1  C=Cc1ccc2c[c]cc(-c3ccccc3)c2c1 + [H]  112.8
formyl       O=Cc1ccc2cccc(-c3ccccc3)c2c1  O=Cc1ccc2c[c]cc(-c3ccccc3)c2c1 + [H]  112.8
chloro       Clc1ccc2cccc(-c3ccccc3)c2c1   Clc1ccc2c[c]cc(-c3ccccc3)c2c1 + [H]   112.8
methylthio   CSc1ccc2cccc(-c3ccccc3)c2c1   CSc1ccc2c[c]cc(-c3ccccc3)c2c1 + [H]   112.9
fluoro       Fc1ccc2cccc(-c3ccccc3)c2c1    Fc1ccc2c[c]cc(-c3ccccc3)c2c1 + [H]    112.9
hydroxy      Oc1ccc2cccc(-c3ccccc3)c2c1    Oc1ccc2c[c]cc(-c3ccccc3)c2c1 + [H]    113.0

Proton affinity:

substituent                molecule                        product                             proton affinity (kcal/mol)
trifluoromethyl            C#CCCC(=O)NCC(F)(F)F            C#CCCC(=[OH+])NCC(F)(F)F            210.5
4-(trifluoromethyl)phenyl  C#CCCC(=O)NCc1ccc(C(F)(F)F)cc1  C#CCCC(=[OH+])NCc1ccc(C(F)(F)F)cc1  215.7
H                          C#CCCC(=O)NC                    C#CCCC(=[OH+])NC                    218.8
isopropyl                  C#CCCC(=O)NCC(C)C               C#CCCC(=[OH+])NCC(C)C               220.5
dihydroxyboryl             C#CCCC(=O)NCB(O)O               C#CCCC(=[OH+])NCB(O)O               220.7
amino                      C#CCCC(=O)NCN                   C#CCCC(=[OH+])NCN                   223.3